Computed enthalpies of isomers (gas phase, 298.15 K):

**C12H11NO (±0.03 eV)**

isomer	relative enthalpy (eV)
C=C(CO/C=C/C#N)c1ccccc1	0.443
N#Cc1ccc(/C=C/C=C/CO)cc1	0.000
c1ccc(-c2cc(C3CC3)no2)cc1	0.797

**C5H6F3NO (±0.009 eV)**

isomer	relative enthalpy (eV)
CO/N=C\C=C/C(F)(F)F	0.159
CO/N=C/C=C\C(F)(F)F	0.096
CO/N=C/C=C/C(F)(F)F	0.000
CO/N=C\C=C\C(F)(F)F	0.054

**C9H15N2O3P (±0.011 eV)**

isomer	relative enthalpy (eV)
CP(C)[C@@H]1CCO[C@H](Oc2cnon2)C1	0.000
CP(C)[C@@H]1CCO[C@@H](Oc2cnon2)C1	0.079

**C11H16N4O4 (±0.013 eV)**

isomer	relative enthalpy (eV)
COCn1cc(/C(=N/O)OC(=O)C2CCCC2)nn1	0.000
COCn1cc(/C(=N\O)OC(=O)C2CCCC2)nn1	0.029

**C5H7ClO2 (±0.008 eV)**

isomer	relative enthalpy (eV)
O=C(O)[C@@H]1CC[C@H]1Cl	0.000
O=C(O)[C@@H]1CC[C@@H]1Cl	0.054

**C2H7BO5 (±0.016 eV)**

isomer	relative enthalpy (eV)
OB(O)CC(O)(O)O	0.000
OCC(O)(O)B(O)O	0.712

**C5H6FNO2 (±0.018 eV)**

isomer	relative enthalpy (eV)
N#CCC(=O)C[C@@H](O)F	0.000
N#C[C@@H](O)C(=O)CCF	0.561
O=[N+]([O-])CC=C=CCF	4.306
N#CCCC(=O)[C@@H](O)F	0.079
O=[N+]([O-])/C=C/C=C/CF	3.605

**C16H25NOS (±0.013 eV)**

isomer	relative enthalpy (eV)
CC[C@@H](C)[C@H]1CCSc2c(CN)ccc(OC)c2C1	0.004
CC[C@@H](C)[C@@H]1CCSc2c(CN)ccc(OC)c2C1	0.000